Conformers (calculated, gas phase, atoms numbered as in the SMILES, hydrogens last, ±0.1 kcal/mol):

C=C(C)C1=C[C@@H]1OC(C)=O

conformer: shape, energy above the lowest (kcal/mol)
1: C1-C2-C4-C5 179°; C5-C6-O7-C8 -154°; C6-O7-C8-C9 -180°, 0.00
2: C1-C2-C4-C5 178°; C5-C6-O7-C8 87°; C6-O7-C8-C9 179°, 1.23
3: C1-C2-C4-C5 178°; C5-C6-O7-C8 89°; C6-O7-C8-C9 -179°, 1.25
4: C1-C2-C4-C5 -5°; C5-C6-O7-C8 -155°; C6-O7-C8-C9 -180°, 2.30
5: C1-C2-C4-C5 -6°; C5-C6-O7-C8 91°; C6-O7-C8-C9 -179°, 2.92

CC#CCC(=O)/N=C/NC(C)=O

1: C3-C4-C5-O6 124°; C4-C5-N7-C8 144°; N7-C8-N9-C10 177°; C8-N9-C10-C11 -180°, 0.00
2: C3-C4-C5-O6 -122°; C4-C5-N7-C8 -142°; N7-C8-N9-C10 -177°; C8-N9-C10-C11 178°, 0.01
3: C3-C4-C5-O6 119°; C4-C5-N7-C8 135°; N7-C8-N9-C10 175°; C8-N9-C10-C11 178°, 0.11
4: C3-C4-C5-O6 124°; C4-C5-N7-C8 152°; N7-C8-N9-C10 178°; C8-N9-C10-C11 1°, 0.37
5: C3-C4-C5-O6 0°; C4-C5-N7-C8 179°; N7-C8-N9-C10 -180°; C8-N9-C10-C11 -179°, 0.58

CC#CCC(=O)/N=C\NC(C)=O

1: C3-C4-C5-O6 0°; C4-C5-N7-C8 -180°; N7-C8-N9-C10 -180°; C8-N9-C10-C11 -180°; hydrogen bond N9-H···O6 1.86 Å, 0.00
2: C3-C4-C5-O6 0°; C4-C5-N7-C8 -178°; N7-C8-N9-C10 179°; C8-N9-C10-C11 179°; hydrogen bond N9-H···O6 1.86 Å, 0.03
3: C3-C4-C5-O6 -113°; C4-C5-N7-C8 -174°; N7-C8-N9-C10 178°; C8-N9-C10-C11 -180°; hydrogen bond N9-H···O6 1.87 Å, 0.78
4: C3-C4-C5-O6 -116°; C4-C5-N7-C8 -167°; N7-C8-N9-C10 176°; C8-N9-C10-C11 177°; hydrogen bond N9-H···O6 1.89 Å, 0.85

COCCO[SiH2]CO

1: C1-O2-C3-C4 179°; O2-C3-C4-O5 -69°; C3-C4-O5-Si6 123°; C4-O5-Si6-C7 -61°; O5-Si6-C7-O8 -51°; hydrogen bond O8-H···O2 1.90 Å, 0.00
2: C1-O2-C3-C4 -178°; O2-C3-C4-O5 -60°; C3-C4-O5-Si6 -66°; C4-O5-Si6-C7 109°; O5-Si6-C7-O8 -53°; hydrogen bond O8-H···O2 1.97 Å, 1.13
3: C1-O2-C3-C4 60°; O2-C3-C4-O5 48°; C3-C4-O5-Si6 66°; C4-O5-Si6-C7 -101°; O5-Si6-C7-O8 64°; hydrogen bond O8-H···O2 1.90 Å, 1.63
4: C1-O2-C3-C4 -60°; O2-C3-C4-O5 -46°; C3-C4-O5-Si6 -70°; C4-O5-Si6-C7 73°; O5-Si6-C7-O8 46°; hydrogen bond O8-H···O2 1.94 Å, 2.28
5: C1-O2-C3-C4 176°; O2-C3-C4-O5 -70°; C3-C4-O5-Si6 110°; C4-O5-Si6-C7 -69°; O5-Si6-C7-O8 -176°, 3.43

OC[C@@H](CC1CCC1)[C@@H]1CO1

1: H12-O1-C2-C3 43°; O1-C2-C3-C4 169°; C2-C3-C4-C5 -73°; C3-C4-C5-C6 -177°; C2-C3-C9-C10 132°; hydrogen bond O1-H···O11 2.04 Å, 0.00
2: H12-O1-C2-C3 174°; O1-C2-C3-C4 62°; C2-C3-C4-C5 -172°; C3-C4-C5-C6 171°; C2-C3-C9-C10 138°, 0.40
3: H12-O1-C2-C3 -84°; O1-C2-C3-C4 -58°; C2-C3-C4-C5 -62°; C3-C4-C5-C6 -166°; C2-C3-C9-C10 135°, 0.64
4: H12-O1-C2-C3 -86°; O1-C2-C3-C4 -58°; C2-C3-C4-C5 -63°; C3-C4-C5-C6 -176°; C2-C3-C9-C10 134°, 1.00
5: H12-O1-C2-C3 -169°; O1-C2-C3-C4 -59°; C2-C3-C4-C5 -174°; C3-C4-C5-C6 73°; C2-C3-C9-C10 137°, 1.10

CC(=O)N[C@@H]1C=C(c2ccco2)C1

1: C1-C2-N4-C5 -179°; C2-N4-C5-C6 -166°; C6-C7-C8-C9 179°, 0.00
2: C1-C2-N4-C5 -177°; C2-N4-C5-C6 -175°; C6-C7-C8-C9 179°, 0.02
3: C1-C2-N4-C5 180°; C2-N4-C5-C6 -157°; C6-C7-C8-C9 179°, 0.06
4: C1-C2-N4-C5 -175°; C2-N4-C5-C6 -172°; C6-C7-C8-C9 1°, 1.16